Reaction energies (computed, isolated molecules, 298.15 K, from a machine-learned potential, ±3 kJ/mol)

reaction,type,ΔH (kJ/mol)
C[Si](C)(C)C(=NO)c1cnncn1 + [H][H] -> C[Si](C)(C)C(NO)c1cnncn1,hydrogenation of the C=N bond,-63.4
C[Si](C)(C)C(=NO)c1cnncn1 + O[N+](=O)[O-] -> C[Si](C)(C)C(=NO)c1ncnnc1[N+](=O)[O-] + O,nitration of the aromatic ring with nitric acid,-92.2
C[Si](C)(C)C(=NO)c1cnncn1 + C -> C[Si](C)(C)C=NO + Cc1cnncn1,exchange of groups with methane,20.7
C[Si](C)(C)C(=NO)c1cnncn1 + ClCl -> C[Si](C)(C)C(=NO)c1ncnnc1Cl + Cl,chlorination of the aromatic ring,-112.7
C[Si](C)(C)C(=NO)c1cnncn1 + ClCl -> C[Si](C)(CCl)C(=NO)c1cnncn1 + Cl,chlorination of a saturated carbon,-108.2
C[Si](C)(C)C(=NO)c1cnncn1 + O[N+](=O)[O-] -> C[Si](C)(C)C(=NO)c1cnnc([N+](=O)[O-])n1 + O,nitration of the aromatic ring with nitric acid,-97.3
C[Si](C)(C)C(=NO)c1cnncn1 + ClCl -> C[Si](C)(C)C(=NO)c1cnnc(Cl)n1 + Cl,chlorination of the aromatic ring,-120.7